Calculated isomers (gas phase, 298.15 K):

C8H12BrN5O5S2 (±0.3 kcal/mol)

isomer: enthalpy above the lowest of these (kcal/mol)
NC(=O)[C@H]1S[C@H](O)CCO[C@]1(N)S(=O)(=O)c1nnc(Br)[nH]1: 0.0
NC(=O)[C@H]1S[C@H](O)CCO[C@@]1(N)S(=O)(=O)c1nnc(Br)[nH]1: 1.0
NC(=O)[C@H]1S[C@@H](O)CCO[C@@]1(N)S(=O)(=O)c1nnc(Br)[nH]1: 2.4
NC(=O)[C@H]1S[C@@H](O)CCO[C@]1(N)S(=O)(=O)c1nnc(Br)[nH]1: 2.9

C14H20FN3O4S (±1 kcal/mol)

CSc1cccc(C(=O)O[C@H](F)[C@H](C(N)=O)[C@@H](C)OCN)c1N: 0.0
CC[C@H]1[C@H](O)[C@@H](F)[C@H](C=O)CN1C(=O)N[C@@H]1C[C@H](C#N)[C@H](O)S1: 20.0
CC(C)N(O)c1nsc(OC[C@H]2C[C@H]3[C@H](C=O)C[C@@]3(F)CO2)n1: 94.6

C7H13F2NO (±0.2 kcal/mol)

COC/C=C/N(C)CC(F)F: 0.0
COC/C=C\N(C)CC(F)F: 3.5

C11H11NO4 (±0.3 kcal/mol)

COc1ccc(CC(=O)/N=C/C(=O)O)cc1: 0.0
COc1ccc(CC(=O)/N=C\C(=O)O)cc1: 1.7